## Bond dissociation enthalpies (computed, gas phase, 298.15 K, some bonds left out, ±3 kJ/mol)

### COC(=O)c1ncc(CN(C(C)=O)c2nnon2)nc1C(F)(F)F

bond: radicals formed | bond dissociation enthalpy (kJ/mol)
- C-O: [CH3] + CC(=O)N(Cc1cnc(C([O])=O)c(C(F)(F)F)n1)c1nnon1 | 375
- C-O: C[O] + CC(=O)N(Cc1cnc([C]=O)c(C(F)(F)F)n1)c1nnon1 | 418
- C-C: CO[C]=O + CC(=O)N(Cc1cn[c]c(C(F)(F)F)n1)c1nnon1 | 402
- C-C: COC(=O)c1nc[c]nc1C(F)(F)F + [CH2]N(C(C)=O)c1nnon1 | 408
- C-C: COC(=O)c1ncc(CN([C]=O)c2nnon2)nc1C(F)(F)F + [CH3] | 379
- C-N: COC(=O)c1ncc(C[N]C(C)=O)nc1C(F)(F)F + [c]1nnon1 | 485
- C-C: COC(=O)c1[c]nc(CN(C(C)=O)c2nnon2)cn1 + F[C](F)F | 419
- C-F: COC(=O)c1ncc(CN(C(C)=O)c2nnon2)nc1[C](F)F + [F] | 491
- C-H: [CH2]OC(=O)c1ncc(CN(C(C)=O)c2nnon2)nc1C(F)(F)F + [H] | 418
- C-H: COC(=O)c1n[c]c(CN(C(C)=O)c2nnon2)nc1C(F)(F)F + [H] | 451
- C-H: COC(=O)c1ncc([CH]N(C(C)=O)c2nnon2)nc1C(F)(F)F + [H] | 358
- C-H: [CH2]C(=O)N(Cc1cnc(C(=O)OC)c(C(F)(F)F)n1)c1nnon1 + [H] | 413

### COC(=O)c1ncc2c(Cl)nncc2c1C(=O)NC(F)F

- C-O: [CH3] + [O]C(=O)c1ncc2c(Cl)nncc2c1C(=O)NC(F)F | 379
- C-O: C[O] + O=[C]c1ncc2c(Cl)nncc2c1C(=O)NC(F)F | 425
- C-C: CO[C]=O + O=C(NC(F)F)c1[c]ncc2c(Cl)nncc12 | 403
- C-Cl: COC(=O)c1ncc2[c]nncc2c1C(=O)NC(F)F + [Cl] | 382
- C-C: COC(=O)c1[c]c2cnnc(Cl)c2cn1 + O=[C]NC(F)F | 416
- C-N: COC(=O)c1ncc2c(Cl)nncc2c1[C]=O + [NH]C(F)F | 369
- C-N: COC(=O)c1ncc2c(Cl)nncc2c1C([NH])=O + F[CH]F | 432
- C-F: COC(=O)c1ncc2c(Cl)nncc2c1C(=O)N[CH]F + [F] | 497
- C-H: [CH2]OC(=O)c1ncc2c(Cl)nncc2c1C(=O)NC(F)F + [H] | 421
- C-H: COC(=O)c1n[c]c2c(Cl)nncc2c1C(=O)NC(F)F + [H] | 453
- C-H: COC(=O)c1ncc2c(Cl)nn[c]c2c1C(=O)NC(F)F + [H] | 456
- N-H: COC(=O)c1ncc2c(Cl)nncc2c1C(=O)[N]C(F)F + [H] | 472
- C-H: COC(=O)c1ncc2c(Cl)nncc2c1C(=O)N[C](F)F + [H] | 434

### COC(=O)c1ncc2cc(O)c(NO)cc2c1S

- C-O: [CH3] + [O]C(=O)c1ncc2cc(O)c(NO)cc2c1S | 358
- C-O: C[O] + O=[C]c1ncc2cc(O)c(NO)cc2c1S | 415
- C-C: CO[C]=O + ONc1cc2c(S)[c]ncc2cc1O | 425
- C-O: COC(=O)c1ncc2c[c]c(NO)cc2c1S + [OH] | 472
- C-N: COC(=O)c1ncc2cc(O)[c]cc2c1S + [NH]O | 362
- N-O: COC(=O)c1ncc2cc(O)c([NH])cc2c1S + [OH] | 187
- C-S: COC(=O)c1[c]c2cc(NO)c(O)cc2cn1 + [SH] | 375
- C-H: [CH2]OC(=O)c1ncc2cc(O)c(NO)cc2c1S + [H] | 414
- C-H: COC(=O)c1n[c]c2cc(O)c(NO)cc2c1S + [H] | 442
- C-H: COC(=O)c1ncc2[c]c(O)c(NO)cc2c1S + [H] | 479
- O-H: COC(=O)c1ncc2cc([O])c(NO)cc2c1S + [H] | 348
- N-H: COC(=O)c1ncc2cc(O)c([N]O)cc2c1S + [H] | 315
- O-H: COC(=O)c1ncc2cc(O)c(N[O])cc2c1S + [H] | 290
- C-H: COC(=O)c1ncc2cc(O)c(NO)[c]c2c1S + [H] | 478
- S-H: COC(=O)c1ncc2cc(O)c(NO)cc2c1[S] + [H] | 347

### COC(=O)c1ncc2nnsc2c1NC(=O)Nc1nnsn1

- C-O: [CH3] + [O]C(=O)c1ncc2nnsc2c1NC(=O)Nc1nnsn1 | 370
- C-O: C[O] + O=[C]c1ncc2nnsc2c1NC(=O)Nc1nnsn1 | 423
- C-C: CO[C]=O + O=C(Nc1nnsn1)Nc1[c]ncc2nnsc12 | 425
- C-N: COC(=O)c1[c]c2snnc2cn1 + [NH]C(=O)Nc1nnsn1 | 483
- C-N: COC(=O)c1ncc2nnsc2c1[NH] + O=[C]Nc1nnsn1 | 365
- C-N: COC(=O)c1ncc2nnsc2c1N[C]=O + [NH]c1nnsn1 | 362
- C-N: COC(=O)c1ncc2nnsc2c1NC([NH])=O + [c]1nnsn1 | 479
- C-H: [CH2]OC(=O)c1ncc2nnsc2c1NC(=O)Nc1nnsn1 + [H] | 416
- C-H: COC(=O)c1n[c]c2nnsc2c1NC(=O)Nc1nnsn1 + [H] | 454
- N-H: COC(=O)c1ncc2nnsc2c1[N]C(=O)Nc1nnsn1 + [H] | 423
- N-H: COC(=O)c1ncc2nnsc2c1NC(=O)[N]c1nnsn1 + [H] | 428

### COC(=O)c1ncncc1C=O

- C-O: [CH3] + [O]C(=O)c1ncncc1C=O | 374
- C-O: C[O] + O=[C]c1ncncc1C=O | 419
- C-C: CO[C]=O + O=Cc1[c]ncnc1 | 401
- C-C: COC(=O)c1[c]cncn1 + [CH]=O | 406
- C-H: [CH2]OC(=O)c1ncncc1C=O + [H] | 417
- C-H: COC(=O)c1n[c]ncc1C=O + [H] | 458
- C-H: COC(=O)c1ncn[c]c1C=O + [H] | 452
- C-H: COC(=O)c1ncncc1[C]=O + [H] | 378

### COC(=O)c1ncno1

- C-O: [CH3] + [O]C(=O)c1ncno1 | 380
- C-O: C[O] + O=[C]c1ncno1 | 425
- C-C: CO[C]=O + [c]1ncno1 | 447
- C-H: [CH2]OC(=O)c1ncno1 + [H] | 418
- C-H: COC(=O)c1n[c]no1 + [H] | 500